Electron affinities of radicals, calculated (isolated molecules, 298.15 K, ±2 kJ/mol):

radical,anion,electron affinity (kJ/mol)
COCNS(=O)(=O)[CH]O,COCNS(=O)(=O)[CH-]O,153
[CH2]C(=O)OC(C)N(C)C,[CH2-]C(=O)OC(C)N(C)C,178
CC(=O)C[C]1NC(=O)NC1=O,CC(=O)C[c-]1[nH]c(=O)[nH]c1=O,186
COc1cc2cccc([S])c2[nH]1,COc1cc2cccc([S-])c2[nH]1,226
COC(=O)c1cccc([N]CC(F)(F)F)c1,COC(=O)c1cccc([N-]CC(F)(F)F)c1,228
O=C([CH]CO)OCCO,O=C([CH-]CO)OCCO,233
CS(=O)(=O)[C]1CC(=O)N(CO)C1,CS(=O)(=O)[C-]1CC(=O)N(CO)C1,233
COC1=Cc2cccc(S)c2[N]1,COc1cc2cccc(S)c2[n-]1,241
COP(=O)(CC(=O)NC[S])OC,COP(=O)(CC(=O)NC[S-])OC,252
[CH2]C(=O)CC1NC(=O)NC1=O,[CH2-]C(=O)CC1NC(=O)NC1=O,260
CS(=O)(=O)C1[CH]C(=O)N(CO)C1,CS(=O)(=O)C1[CH-]C(=O)N(CO)C1,262
CC(=O)[CH]C1NC(=O)NC1=O,CC(=O)[CH-]C1NC(=O)NC1=O,264
COP(=O)([CH]C(=O)NCS)OC,COP(=O)([CH-]C(=O)NCS)OC,272
[CH2]S(=O)(=O)C1CC(=O)N(CO)C1,[CH2-]S(=O)(=O)C1CC(=O)N(CO)C1,276
[O]CCOC(=O)CCO,O=C(CCO)OCC[O-],276
O=[N+]([O-])c1cccc2ccc([S])cc12,O=[N+]([O-])c1cccc2ccc([S-])cc12,280
[O]CCC(=O)OCCO,O=C(CC[O-])OCCO,290
CS(=O)(=O)C1CC(=O)N(C[O])C1,CS(=O)(=O)C1CC(=O)N(C[O-])C1,305
COCNS(=O)(=O)C[O],COCNS(=O)(=O)C[O-],320
CC(=O)CC1[N]C(=O)NC1=O,CC(=O)CC1[N-]C(=O)NC1=O,322
COP(=O)(CC(=O)[N]CS)OC,COP(=O)(CC(=O)[N-]CS)OC,337
COC[N]S(=O)(=O)CO,COC[N-]S(=O)(=O)CO,345
CC(=O)CC1NC(=O)[N]C1=O,CC(=O)CC1NC(=O)[N-]C1=O,397